## Reaction enthalpies from bond strengths, computed (isolated molecules, 298.15 K, bond dissociation enthalpies in kJ/mol, from a machine-learned potential, ±2 kJ/mol)

CC(=O)NN1CCC(F)CC1 + Cl -> CCl + O=CNN1CCC(F)CC1
Broken: C-C in CC(=O)NN1CCC(F)CC1 364, Cl-H in Cl 431
Formed: C-Cl in CCl 350, C-H in O=CNN1CCC(F)CC1 393
ΔH = 795 - 743 = 52 kJ/mol

CSC1CCC(C#N)O1 + CCl -> C + CSC1CCC(Cl)(C#N)O1
Broken: H-C in CSC1CCC(C#N)O1 357, C-Cl in CCl 350
Formed: H-C in C 438, C-Cl in CSC1CCC(Cl)(C#N)O1 288
ΔH = 707 - 726 = -19 kJ/mol